Computed geometry (gas phase, Å, at the energy minimum):

COC(=O)c1cccc(C(C)(C)C)n1, C11H15NO2

29
COC(=O)c1cccc(C(C)(C)C)n1 C11H15NO2
H 1.703 0.210 -1.574
H -0.755 -4.062 -2.582
H -1.294 2.407 -1.110
C 1.020 3.092 0.187
H -1.280 -1.973 2.837
H 1.414 3.764 -0.574
H 2.708 0.994 -0.349
H 1.782 2.983 0.960
H -0.007 2.658 -2.297
H 0.143 3.567 0.628
O -0.710 -2.842 -0.983
C 1.931 1.161 -1.097
C -0.588 0.080 2.748
H -0.647 1.030 -2.012
C -0.388 1.974 -1.538
O -1.399 -3.637 0.998
H -0.750 0.297 3.794
C -0.962 -2.737 0.321
H -2.049 -4.376 -1.390
H 0.162 2.033 2.287
C 0.127 0.754 0.552
C -0.999 -4.133 -1.529
C 0.673 1.753 -0.456
C -0.647 -1.382 0.879
H 2.322 1.849 -1.848
H -0.392 -4.892 -1.042
C -0.076 1.055 1.901
N -0.160 -0.456 0.056
C -0.882 -1.172 2.234

Rotational constants (GHz): 1.182, 0.444, 0.348

CC(=O)NC[P@](C)N/C(=C/c1nnon1)C(N)=O, C8H13N6O3P

31
CC(=O)NC[P@](C)N/C(=C/c1nnon1)C(N)=O C8H13N6O3P
H 1.456 -1.768 2.059
H -3.223 0.069 -2.178
C 3.301 -0.846 0.203
C -1.512 0.114 -0.103
C -1.359 -0.491 -1.490
N -2.383 -0.462 -2.349
O 3.997 -0.659 1.187
H 4.544 -1.557 -1.362
H 2.845 -2.025 -1.568
H -0.091 -1.201 0.282
O -4.620 3.543 -0.736
P 0.286 0.380 1.954
N -4.016 1.648 -1.493
H 1.389 1.769 0.304
H 1.821 -0.724 3.435
N -4.813 2.594 -1.710
N -0.628 -0.492 0.768
C 3.643 -1.878 -0.843
C -3.269 1.960 -0.367
N -3.641 3.124 0.107
H 1.594 -0.370 -0.832
O -0.285 -1.019 -1.767
H -2.202 -0.824 -3.268
N 2.170 -0.131 -0.040
C 1.026 -1.067 2.775
C 1.708 0.892 0.868
H 2.542 1.181 1.508
H 3.864 -2.818 -0.343
C -2.284 1.152 0.307
H -2.123 1.478 1.328
H 0.264 -1.571 3.365

Rotational constants (GHz): 0.783, 0.186, 0.165

CC(=O)NC[P@](C)N/C(=C\c1nnon1)C(N)=O, C8H13N6O3P

31
CC(=O)NC[P@](C)N/C(=C\c1nnon1)C(N)=O C8H13N6O3P
P -0.301 0.745 2.245
H 0.271 -0.610 4.143
H -1.833 -0.458 1.058
O 1.324 -2.469 1.858
H 2.048 -0.994 -0.825
C -0.668 -1.720 -0.814
O 1.546 0.736 -1.549
H -0.707 1.179 -2.950
H 3.067 -2.044 0.120
C 0.626 1.518 -1.341
H -0.085 -2.360 -1.455
H -1.001 2.729 -2.136
C 0.834 0.061 3.498
H 1.182 0.903 4.099
C 0.955 1.494 1.100
N 0.316 1.977 -0.105
C -0.235 2.032 -2.465
N -2.849 -0.577 -0.723
C 1.178 -1.890 0.798
H 0.406 2.515 -3.199
C -1.936 -1.289 -1.334
H -0.490 2.570 -0.011
H 1.443 2.311 1.636
N 2.148 -1.721 -0.128
O -3.830 -0.396 -1.648
N -0.862 -0.590 1.310
C -0.172 -1.349 0.391
N -3.450 -1.038 -2.822
N -2.333 -1.569 -2.640
H 1.725 0.785 0.800
H 1.683 -0.481 3.090

Rotational constants (GHz): 0.522, 0.299, 0.276

C#CCN(C)c1ccc(N(C)C(=O)c2c[nH]c(NC(C)=O)n2)s1, C15H17N5O2S

40
C#CCN(C)c1ccc(N(C)C(=O)c2c[nH]c(NC(C)=O)n2)s1 C15H17N5O2S
C -0.785 2.205 1.472
C -0.712 2.382 5.726
H -1.712 2.704 5.443
S 0.092 0.040 2.560
H 1.596 -3.142 -1.377
H -0.713 2.142 6.787
C 2.048 1.284 5.400
H -0.259 -2.314 -8.089
H 0.928 -0.449 4.995
H -1.406 1.750 -1.272
C -0.314 0.965 1.145
C 0.807 0.502 5.512
O 0.392 -3.709 -5.828
H -1.157 3.359 3.319
C 0.970 -2.536 -2.004
C 3.034 1.969 5.292
H -0.009 3.205 5.550
H 3.911 2.558 5.191
N -0.151 0.481 -0.163
H 0.243 2.344 -0.995
C -0.820 2.434 2.879
H -1.751 -1.724 -7.331
C 0.272 -1.389 -1.735
H -0.063 1.043 -2.169
O 0.571 -1.528 0.567
C -0.356 1.462 -1.218
C -0.384 1.356 3.593
N 0.706 -2.833 -3.316
H -1.276 -1.092 -5.246
H -1.094 2.941 0.749
C -0.361 -2.769 -6.025
C -1.028 -2.537 -7.352
H 1.028 -3.593 -3.896
N -0.431 -0.980 -2.859
N -0.366 1.186 4.982
C -0.136 -1.875 -3.764
C 0.241 -0.809 -0.372
N -0.646 -1.851 -5.055
H -1.523 -3.456 -7.654
H 0.615 0.274 6.560

Rotational constants (GHz): 0.869, 0.080, 0.077

C=CC1=CCCS1(=O)=O, C6H8O2S

17
C=CC1=CCCS1(=O)=O C6H8O2S
C 0.110 1.176 -0.757
H -0.570 -1.401 -2.059
C -0.886 0.288 2.719
H -0.742 -0.782 2.730
C 0.382 -1.081 -1.644
H 0.186 0.706 -2.856
H -1.236 0.759 3.625
O 1.508 -1.479 0.714
C -0.652 1.022 1.626
H 1.725 0.586 -2.021
S 0.222 -1.218 0.132
H -0.816 2.093 1.646
H 1.176 -1.754 -1.952
H -0.005 2.251 -0.816
O -0.885 -2.060 0.476
C -0.172 0.496 0.360
C 0.655 0.397 -1.923

Rotational constants (GHz): 2.129, 1.494, 1.073

CP(C)[C@H]1CCc2nonc2C1, C8H13N2OP

25
CP(C)[C@H]1CCc2nonc2C1 C8H13N2OP
C 0.153 -0.022 -0.113
C -2.376 -0.294 -0.160
H 2.346 0.829 -3.077
P 1.712 -0.346 -1.061
H 0.675 0.294 -3.178
C 2.862 0.753 -0.141
C -1.042 -0.703 -0.795
H 2.444 1.750 0.007
H 3.788 0.842 -0.710
H -2.599 0.745 -0.410
H 1.085 1.735 -2.220
H 0.694 -1.550 1.318
H -3.198 -0.901 -0.537
O -2.620 -0.565 3.413
H 1.015 0.080 1.893
N -1.253 -0.597 3.285
H 3.112 0.321 0.826
N -3.231 -0.459 2.188
H -1.066 -0.459 -1.857
C 0.307 -0.527 1.331
C 1.416 0.737 -2.515
C -2.263 -0.425 1.319
C -1.023 -0.514 2.006
H -0.916 -1.787 -0.720
H -0.022 1.061 -0.093

Rotational constants (GHz): 1.969, 0.458, 0.391